# Isomers (calculated, gas phase, 298.15 K)

## C9H10O2S (±0.02 eV)

{"isomer": "COC(=O)c1ccc(C2CC2)s1", "relative_enthalpy_ev": 0.000}
{"isomer": "COC(=O)c1cscc1C1CC1", "relative_enthalpy_ev": 0.031}
{"isomer": "CC(=O)Oc1cscc1C1CC1", "relative_enthalpy_ev": 0.091}
{"isomer": "CC(=O)Oc1ccc(C2CC2)s1", "relative_enthalpy_ev": 0.267}
{"isomer": "CS(=O)(=O)[C@H]1Cc2ccccc21", "relative_enthalpy_ev": 0.460}

## C6H7NO5 (±0.01 eV)

{"isomer": "COC(=O)CC(=O)O/N=C/C=O", "relative_enthalpy_ev": 0.000}
{"isomer": "COC(=O)CC(=O)O/N=C\\C=O", "relative_enthalpy_ev": 0.114}

## C18H28N2S (±0.013 eV)

{"isomer": "c1ccc(CN[C@H]2CSCC[C@H]3CCCCCC[C@H]32)nc1", "relative_enthalpy_ev": 0.000}
{"isomer": "c1ccc(CN[C@H]2CSCC[C@@H]3CCCCCC[C@@H]32)nc1", "relative_enthalpy_ev": 0.002}
{"isomer": "c1ccc(CN[C@H]2CSCC[C@@H]3CCCCCC[C@H]32)nc1", "relative_enthalpy_ev": 0.027}
{"isomer": "c1ccc(CN[C@H]2CSCC[C@H]3CCCCCC[C@@H]32)nc1", "relative_enthalpy_ev": 0.118}

## C8H12S (±0.008 eV)

{"isomer": "C=C[C@H]1C[C@@H]2CC[C@@H]2S1", "relative_enthalpy_ev": 0.000}
{"isomer": "C=C[C@H]1C[C@H]2CC[C@H]2S1", "relative_enthalpy_ev": 0.060}
{"isomer": "C=C[C@H]1C[C@H]2CC[C@@H]2S1", "relative_enthalpy_ev": 0.800}
{"isomer": "C=C[C@H]1C[C@@H]2CC[C@H]2S1", "relative_enthalpy_ev": 0.817}

## C8H12N2O (±0.009 eV)

{"isomer": "CC(=O)[C@H]1CCN[C@H](C#N)C1", "relative_enthalpy_ev": 0.000}
{"isomer": "CC(=O)[C@H]1CCN[C@@H](C#N)C1", "relative_enthalpy_ev": 0.075}

## C6H8O (±0.007 eV)

{"isomer": "C=C/C=C/C(C)=O", "relative_enthalpy_ev": 0.000}
{"isomer": "C=C/C=C\\C(C)=O", "relative_enthalpy_ev": 0.090}